## Conformers, computed (isolated molecules, atoms numbered as in the SMILES, hydrogens last, from a machine-learned potential, ±0.1 kcal/mol)

### O/N=C/N(O)[C@@H](O)Cc1n[nH]c(C(F)(F)F)n1

conformer	shape	relative energy (kcal/mol)
1	H18-O1-N2-C3 178°; N2-C3-N4-O5 -6°; C3-N4-O5-H20 -41°; C3-N4-C6-O7 63°; N4-C6-O7-H22 167°; hydrogen bond O7-H···N17 2.01 Å	0.00
2	H18-O1-N2-C3 165°; N2-C3-N4-O5 -6°; C3-N4-O5-H20 -11°; C3-N4-C6-O7 -50°; N4-C6-O7-H22 89°; hydrogen bond O5-H···N2 1.99 Å; hydrogen bond O7-H···N17 2.05 Å	0.15
3	H18-O1-N2-C3 -176°; N2-C3-N4-O5 11°; C3-N4-O5-H20 0°; C3-N4-C6-O7 52°; N4-C6-O7-H22 77°; hydrogen bond O5-H···N2 1.92 Å; hydrogen bond O7-H···N10 2.00 Å	0.33
4	H18-O1-N2-C3 179°; N2-C3-N4-O5 162°; C3-N4-O5-H20 -77°; C3-N4-C6-O7 -63°; N4-C6-O7-H22 57°; hydrogen bond O5-H···N17 1.88 Å; hydrogen bond O7-H···N2 2.10 Å	1.47
5	H18-O1-N2-C3 180°; N2-C3-N4-O5 -153°; C3-N4-O5-H20 76°; C3-N4-C6-O7 174°; N4-C6-O7-H22 25°; hydrogen bond O5-H···N17 1.83 Å; hydrogen bond O7-H···O5 2.08 Å	1.54

### O/N=C/N(c1ccccc1)[C@@H]1CCCN1

conformer	shape	relative energy (kcal/mol)
1	H16-O1-N2-C3 176°; N2-C3-N4-C5 160°; C3-N4-C5-C6 62°; C3-N4-C11-C12 -162°	0.00
2	H16-O1-N2-C3 180°; N2-C3-N4-C5 -167°; C3-N4-C5-C6 -53°; C3-N4-C11-C12 59°	0.96
3	H16-O1-N2-C3 -177°; N2-C3-N4-C5 -162°; C3-N4-C5-C6 37°; C3-N4-C11-C12 61°; hydrogen bond N15-H···N2 2.24 Å	1.89
4	H16-O1-N2-C3 -178°; N2-C3-N4-C5 0°; C3-N4-C5-C6 50°; C3-N4-C11-C12 67°	2.00
5	H16-O1-N2-C3 180°; N2-C3-N4-C5 -8°; C3-N4-C5-C6 139°; C3-N4-C11-C12 67°	3.63

### O/N=C\N(c1ccccc1)[C@@H]1CCCN1

conformer	shape	relative energy (kcal/mol)
1	H16-O1-N2-C3 -177°; N2-C3-N4-C5 163°; C3-N4-C5-C6 63°; C3-N4-C11-C12 -156°	0.00
2	H16-O1-N2-C3 178°; N2-C3-N4-C5 48°; C3-N4-C5-C6 31°; C3-N4-C11-C12 56°	0.65
3	H16-O1-N2-C3 176°; N2-C3-N4-C5 -151°; C3-N4-C5-C6 39°; C3-N4-C11-C12 -145°	1.15
4	H16-O1-N2-C3 -176°; N2-C3-N4-C5 -43°; C3-N4-C5-C6 150°; C3-N4-C11-C12 63°	1.23
5	H16-O1-N2-C3 178°; N2-C3-N4-C5 47°; C3-N4-C5-C6 28°; C3-N4-C11-C12 64°	1.35

### O/N=C/N1C[C@@H](F)CN[C@]1(Br)/C=N/O

conformer	shape	relative energy (kcal/mol)
1	H15-O1-N2-C3 176°; N2-C3-N4-C5 4°; N9-C10-C12-N13 -5°; C12-N13-O14-H24 180°	0.00
2	H15-O1-N2-C3 177°; N2-C3-N4-C5 15°; N9-C10-C12-N13 7°; C12-N13-O14-H24 -180°	3.56
3	H15-O1-N2-C3 -177°; N2-C3-N4-C5 -149°; N9-C10-C12-N13 -35°; C12-N13-O14-H24 -180°	6.33
4	H15-O1-N2-C3 179°; N2-C3-N4-C5 -10°; N9-C10-C12-N13 -127°; C12-N13-O14-H24 178°	6.41